**Calculated effects of one substituent (isolated molecules, 298.15 K, from a machine-learned potential, ±0.02 eV)**

Bond dissociation enthalpy

{"substituent": "carbamoyl", "molecule": "NC(=O)CCc1cccc(Cl)c1", "product": "NC(=O)CCc1cc[c]c(Cl)c1 + [H]", "bond_dissociation_enthalpy_ev": 4.970}
{"substituent": "methoxycarbonyl", "molecule": "COC(=O)CCc1cccc(Cl)c1", "product": "COC(=O)CCc1cc[c]c(Cl)c1 + [H]", "bond_dissociation_enthalpy_ev": 4.972}
{"substituent": "methoxy", "molecule": "COCCc1cccc(Cl)c1", "product": "COCCc1cc[c]c(Cl)c1 + [H]", "bond_dissociation_enthalpy_ev": 4.972}
{"substituent": "dimethylamino", "molecule": "CN(C)CCc1cccc(Cl)c1", "product": "CN(C)CCc1cc[c]c(Cl)c1 + [H]", "bond_dissociation_enthalpy_ev": 4.974}
{"substituent": "isopropyl", "molecule": "CC(C)CCc1cccc(Cl)c1", "product": "CC(C)CCc1cc[c]c(Cl)c1 + [H]", "bond_dissociation_enthalpy_ev": 4.975}

{"substituent": "methylthio", "molecule": "CSCCCSC", "product": "[CH2]SC + [CH2]CSC", "bond_dissociation_enthalpy_ev": 3.513}
{"substituent": "carboxy", "molecule": "CSCCCC(=O)O", "product": "[CH2]CSC + [CH2]C(=O)O", "bond_dissociation_enthalpy_ev": 3.725}
{"substituent": "methoxy", "molecule": "COCCCSC", "product": "[CH2]OC + [CH2]CSC", "bond_dissociation_enthalpy_ev": 3.734}
{"substituent": "isopropyl", "molecule": "CSCCCC(C)C", "product": "[CH2]CSC + [CH2]C(C)C", "bond_dissociation_enthalpy_ev": 3.809}
{"substituent": "benzyl", "molecule": "CSCCCCc1ccccc1", "product": "[CH2]CSC + [CH2]Cc1ccccc1", "bond_dissociation_enthalpy_ev": 3.881}

Oxime formation with NO

{"substituent": "bromo", "molecule": "O=C1C=CCC(Br)C1", "product": "ON=C1C=CCC(Br)C1 + O", "reaction_enthalpy_ev": -0.541}
{"substituent": "fluoro", "molecule": "O=C1C=CCC(F)C1", "product": "ON=C1C=CCC(F)C1 + O", "reaction_enthalpy_ev": -0.540}
{"substituent": "chloromethyl", "molecule": "O=C1C=CCC(CCl)C1", "product": "ON=C1C=CCC(CCl)C1 + O", "reaction_enthalpy_ev": -0.527}
{"substituent": "vinyl", "molecule": "C=CC1CC=CC(=O)C1", "product": "C=CC1CC=CC(=NO)C1 + O", "reaction_enthalpy_ev": -0.522}
{"substituent": "ethyl", "molecule": "CCC1CC=CC(=O)C1", "product": "CCC1CC=CC(=NO)C1 + O", "reaction_enthalpy_ev": -0.518}